## Conformers, computed (isolated molecules, atoms numbered as in the SMILES, hydrogens last, ±0.004 eV)

### CN(C)[C@H]1CC[C@@H](B(O)O)CCNC1

{"conformer": "1", "shape": "C1-N2-C4-C5 53°; C6-C7-B8-O9 14°; C7-B8-O9-H27 -1°; C7-B8-O10-H28 -178°", "energy_above_the_lowest_ev": 0.000}
{"conformer": "2", "shape": "C1-N2-C4-C5 -69°; C6-C7-B8-O9 -167°; C7-B8-O9-H27 2°; C7-B8-O10-H28 -1°", "energy_above_the_lowest_ev": 0.073}
{"conformer": "3", "shape": "C1-N2-C4-C5 52°; C6-C7-B8-O9 94°; C7-B8-O9-H27 2°; C7-B8-O10-H28 -3°", "energy_above_the_lowest_ev": 0.106}
{"conformer": "4", "shape": "C1-N2-C4-C5 -70°; C6-C7-B8-O9 -58°; C7-B8-O9-H27 180°; C7-B8-O10-H28 180°", "energy_above_the_lowest_ev": 0.131}
{"conformer": "5", "shape": "C1-N2-C4-C5 52°; C6-C7-B8-O9 -157°; C7-B8-O9-H27 -177°; C7-B8-O10-H28 178°", "energy_above_the_lowest_ev": 0.157}

### Nc1cccn1C(=O)N[C@H]1CCCSCC1

{"conformer": "1", "shape": "H17-N1-C2-C3 154°; C5-N6-C7-O8 -159°; N6-C7-N9-C10 177°; C7-N9-C10-C11 160°; hydrogen bond N1-H···O8 2.04 Å", "energy_above_the_lowest_ev": 0.000}
{"conformer": "2", "shape": "H17-N1-C2-C3 -154°; C5-N6-C7-O8 159°; N6-C7-N9-C10 -176°; C7-N9-C10-C11 72°; hydrogen bond N1-H···O8 2.04 Å", "energy_above_the_lowest_ev": 0.003}
{"conformer": "3", "shape": "H17-N1-C2-C3 -36°; C5-N6-C7-O8 -6°; N6-C7-N9-C10 -175°; C7-N9-C10-C11 76°", "energy_above_the_lowest_ev": 0.005}
{"conformer": "4", "shape": "H17-N1-C2-C3 -75°; C5-N6-C7-O8 5°; N6-C7-N9-C10 -180°; C7-N9-C10-C11 79°", "energy_above_the_lowest_ev": 0.006}
{"conformer": "5", "shape": "H17-N1-C2-C3 154°; C5-N6-C7-O8 -159°; N6-C7-N9-C10 177°; C7-N9-C10-C11 149°; hydrogen bond N1-H···O8 2.04 Å", "energy_above_the_lowest_ev": 0.046}

### CC(C)C/C(O)=C\Cl

{"conformer": "1", "shape": "C1-C2-C4-C5 174°; C2-C4-C5-O6 -68°; C4-C5-O6-H18 178°", "energy_above_the_lowest_ev": 0.000}
{"conformer": "2", "shape": "C1-C2-C4-C5 -174°; C2-C4-C5-O6 68°; C4-C5-O6-H18 5°", "energy_above_the_lowest_ev": 0.046}
{"conformer": "3", "shape": "C1-C2-C4-C5 65°; C2-C4-C5-O6 82°; C4-C5-O6-H18 -180°", "energy_above_the_lowest_ev": 0.054}
{"conformer": "4", "shape": "C1-C2-C4-C5 -65°; C2-C4-C5-O6 -80°; C4-C5-O6-H18 3°", "energy_above_the_lowest_ev": 0.081}